**Computed bond dissociation enthalpies (isolated molecules, 298.15 K, ±2 kJ/mol)**

Cc1ccc(C2C=CC=CC2=O)cc1:

bond	radicals formed	bond dissociation enthalpy (kJ/mol)
C-H	Cc1ccc([C]2C=CC=CC2=O)cc1 + [H]	270
C-C	Cc1cc[c]cc1 + O=C1[CH]C=CC=C1	297
C-H	[CH2]c1ccc(C2C=CC=CC2=O)cc1 + [H]	374
C-C	[CH3] + O=C1C=CC=CC1c1cc[c]cc1	433
C-H	Cc1ccc(C2C=C[C]=CC2=O)cc1 + [H]	461
C-H	Cc1ccc(C2[C]=CC=CC2=O)cc1 + [H]	462
C-H	Cc1ccc(C2C=[C]C=CC2=O)cc1 + [H]	470
C-H	Cc1[c]cc(C2C=CC=CC2=O)cc1 + [H]	470
C-H	Cc1c[c]c(C2C=CC=CC2=O)cc1 + [H]	471
C-H	Cc1ccc(C2C=CC=[C]C2=O)cc1 + [H]	475

CCc1cccc2cc(C(=O)O)[nH]c12:

bond	radicals formed	bond dissociation enthalpy (kJ/mol)
C-C	[CH3] + [CH2]c1cccc2cc(C(=O)O)[nH]c12	320
C-H	C[CH]c1cccc2cc(C(=O)O)[nH]c12 + [H]	365
N-H	CCc1cccc2c1[N]C(C(=O)O)=C2 + [H]	391
C-H	[CH2]Cc1cccc2cc(C(=O)O)[nH]c12 + [H]	423
C-C	[CH2]C + O=C(O)c1cc2ccc[c]c2[nH]1	435
C-O	CCc1cccc2cc([C]=O)[nH]c12 + [OH]	461
O-H	CCc1cccc2cc(C([O])=O)[nH]c12 + [H]	466
C-H	CCc1[c]ccc2cc(C(=O)O)[nH]c12 + [H]	472
C-H	CCc1c[c]cc2cc(C(=O)O)[nH]c12 + [H]	473
C-H	CCc1cc[c]c2cc(C(=O)O)[nH]c12 + [H]	475
C-C	CCc1cccc2c[c][nH]c12 + O=[C]O	485
C-H	CCc1cccc2[c]c(C(=O)O)[nH]c12 + [H]	505

CC(C)(C)Sc1cnc(F)c(CC(=O)O)n1:

bond	radicals formed	bond dissociation enthalpy (kJ/mol)
C-S	C[C](C)C + O=C(O)Cc1nc([S])cnc1F	288
C-C	[CH2]c1nc(SC(C)(C)C)cnc1F + O=[C]O	330
C-C	[CH3] + C[C](C)Sc1cnc(F)c(CC(=O)O)n1	350
C-S	CC(C)(C)[S] + O=C(O)Cc1n[c]cnc1F	357
C-H	CC(C)(C)Sc1cnc(F)c([CH]C(=O)O)n1 + [H]	381
C-C	CC(C)(C)Sc1cnc(F)[c]n1 + [CH2]C(=O)O	403
C-H	[CH2]C(C)(C)Sc1cnc(F)c(CC(=O)O)n1 + [H]	421
C-H	CC(C)(C)Sc1[c]nc(F)c(CC(=O)O)n1 + [H]	456
C-O	CC(C)(C)Sc1cnc(F)c(C[C]=O)n1 + [OH]	457
O-H	CC(C)(C)Sc1cnc(F)c(CC([O])=O)n1 + [H]	461
C-F	CC(C)(C)Sc1cn[c]c(CC(=O)O)n1 + [F]	522

NCc1cc(C(F)(F)F)n[nH]1:

bond	radicals formed	bond dissociation enthalpy (kJ/mol)
C-N	[NH2] + [CH2]c1cc(C(F)(F)F)n[nH]1	315
C-H	N[CH]c1cc(C(F)(F)F)n[nH]1 + [H]	351
N-H	[NH]Cc1cc(C(F)(F)F)n[nH]1 + [H]	421
C-C	[CH2]N + FC(F)(F)c1c[c][nH]n1	443
N-H	NCC1=CC(C(F)(F)F)=N[N]1 + [H]	458
C-C	NCc1c[c]n[nH]1 + F[C](F)F	478
C-F	NCc1cc([C](F)F)n[nH]1 + [F]	508
C-H	NCc1[c]c(C(F)(F)F)n[nH]1 + [H]	510

COC(=O)c1oc(C#N)cc1OC:

bond	radicals formed	bond dissociation enthalpy (kJ/mol)
C-O	COC(=O)c1oc(C#N)cc1[O] + [CH3]	269
C-O	[CH3] + COc1cc(C#N)oc1C([O])=O	372
C-O	C[O] + COc1cc(C#N)oc1[C]=O	413
C-H	[CH2]Oc1cc(C#N)oc1C(=O)OC + [H]	413
C-H	[CH2]OC(=O)c1oc(C#N)cc1OC + [H]	416
C-O	COC(=O)c1[c]cc(C#N)o1 + C[O]	441
C-C	CO[C]=O + COc1[c]oc(C#N)c1	470
C-H	COC(=O)c1oc(C#N)[c]c1OC + [H]	506
C-C	COC(=O)c1o[c]cc1OC + [C]#N	571

CCN1CCOC(C(C)(C)C)C1:

bond	radicals formed	bond dissociation enthalpy (kJ/mol)
C-N	[CH2]C + CC(C)(C)C1C[N]CCO1	334
C-C	[CH3] + [CH2]N1CCOC(C(C)(C)C)C1	342
C-C	CCN1C[CH]OCC1 + C[C](C)C	356
C-C	CCN1CCOC([C](C)C)C1 + [CH3]	364
C-H	CCN1[CH]C(C(C)(C)C)OCC1 + [H]	387
C-H	C[CH]N1CCOC(C(C)(C)C)C1 + [H]	387
C-H	CCN1[CH]COC(C(C)(C)C)C1 + [H]	389
C-H	CCN1CCO[C](C(C)(C)C)C1 + [H]	401
C-H	CCN1C[CH]OC(C(C)(C)C)C1 + [H]	413
C-H	[CH2]C(C)(C)C1CN(CC)CCO1 + [H]	426
C-H	[CH2]CN1CCOC(C(C)(C)C)C1 + [H]	430